**Computed conformers (gas phase, atoms numbered as in the SMILES, hydrogens last, machine-learned potential, ±0.1 kcal/mol)**

N#C[C@@](O)(C(=O)OC(=O)c1nn(CF)nc1C(F)(F)F)C(F)F

| conformer | shape | relative energy (kcal/mol) |
| --- | --- | --- |
| 1 | C2-C3-O4-H24 136°; C2-C3-C5-O6 -135°; C3-C5-O7-C8 173°; C5-O7-C8-O9 115°; O7-C8-C10-N11 -5°; hydrogen bond O4-H···O6 2.05 Å | 0.00 |
| 2 | C2-C3-O4-H24 124°; C2-C3-C5-O6 -124°; C3-C5-O7-C8 -166°; C5-O7-C8-O9 21°; O7-C8-C10-N11 3°; hydrogen bond O4-H···O6 2.07 Å | 0.34 |
| 3 | C2-C3-O4-H24 123°; C2-C3-C5-O6 -127°; C3-C5-O7-C8 -153°; C5-O7-C8-O9 29°; O7-C8-C10-N11 -178°; hydrogen bond O4-H···O6 2.01 Å | 1.29 |
| 4 | C2-C3-O4-H24 -75°; C2-C3-C5-O6 61°; C3-C5-O7-C8 45°; C5-O7-C8-O9 -148°; O7-C8-C10-N11 4° | 2.16 |
| 5 | C2-C3-O4-H24 62°; C2-C3-C5-O6 37°; C3-C5-O7-C8 75°; C5-O7-C8-O9 -1°; O7-C8-C10-N11 -1°; hydrogen bond O4-H···O9 2.07 Å | 3.04 |

N#C[C@@](O)(C(F)F)[C@@H](C#Cc1ncns1)CO

| conformer | shape | relative energy (kcal/mol) |
| --- | --- | --- |
| 1 | C2-C3-O4-H18 -79°; C2-C3-C5-F6 165°; C2-C3-C8-C9 -68°; C3-C8-C16-O17 57°; C8-C16-O17-H24 -167°; hydrogen bond O4-H···O17 1.84 Å | 0.00 |
| 2 | C2-C3-O4-H18 67°; C2-C3-C5-F6 -68°; C2-C3-C8-C9 -60°; C3-C8-C16-O17 76°; C8-C16-O17-H24 -58°; hydrogen bond O17-H···O4 2.07 Å | 0.58 |
| 3 | C2-C3-O4-H18 69°; C2-C3-C5-F6 -69°; C2-C3-C8-C9 -63°; C3-C8-C16-O17 175°; C8-C16-O17-H24 69° | 1.20 |
| 4 | C2-C3-O4-H18 -79°; C2-C3-C5-F6 54°; C2-C3-C8-C9 -66°; C3-C8-C16-O17 59°; C8-C16-O17-H24 -168°; hydrogen bond O4-H···O17 1.83 Å | 1.75 |
| 5 | C2-C3-O4-H18 65°; C2-C3-C5-F6 -68°; C2-C3-C8-C9 -54°; C3-C8-C16-O17 -61°; C8-C16-O17-H24 -63° | 2.00 |

N#C[C@@](O)(C(F)F)[C@H](C#Cc1ncns1)CO

| conformer | shape | relative energy (kcal/mol) |
| --- | --- | --- |
| 1 | C2-C3-O4-H18 -79°; C2-C3-C5-F6 -55°; C2-C3-C8-C9 179°; C3-C8-C16-O17 58°; C8-C16-O17-H24 -170°; hydrogen bond O4-H···O17 1.90 Å | 0.00 |
| 2 | C2-C3-O4-H18 -75°; C2-C3-C5-F6 177°; C2-C3-C8-C9 171°; C3-C8-C16-O17 54°; C8-C16-O17-H24 -175°; hydrogen bond O4-H···O17 1.94 Å | 0.97 |
| 3 | C2-C3-O4-H18 62°; C2-C3-C5-F6 56°; C2-C3-C8-C9 -171°; C3-C8-C16-O17 76°; C8-C16-O17-H24 -57°; hydrogen bond O17-H···O4 2.10 Å | 1.00 |
| 4 | C2-C3-O4-H18 -52°; C2-C3-C5-F6 -53°; C2-C3-C8-C9 -157°; C3-C8-C16-O17 -37°; C8-C16-O17-H24 -66°; hydrogen bond O4-H···O17 2.14 Å | 2.14 |
| 5 | C2-C3-O4-H18 63°; C2-C3-C5-F6 57°; C2-C3-C8-C9 -172°; C3-C8-C16-O17 -175°; C8-C16-O17-H24 78° | 2.31 |

N#C[C@@](O)(Cc1ccc(Cl)cc1S(N)(=O)=O)C(F)F

| conformer | shape | relative energy (kcal/mol) |
| --- | --- | --- |
| 1 | C2-C3-O4-H20 161°; C2-C3-C5-C6 -73°; C3-C5-C6-C7 81°; C11-C12-S13-N14 114°; C12-S13-N14-H26 147°; hydrogen bond O4-H···O16 1.83 Å | 0.00 |
| 2 | C2-C3-O4-H20 157°; C2-C3-C5-C6 -71°; C3-C5-C6-C7 79°; C11-C12-S13-N14 -6°; C12-S13-N14-H26 116°; hydrogen bond O4-H···O15 1.82 Å | 0.29 |
| 3 | C2-C3-O4-H20 66°; C2-C3-C5-C6 -3°; C3-C5-C6-C7 89°; C11-C12-S13-N14 116°; C12-S13-N14-H26 -92°; hydrogen bond O4-H···O16 1.86 Å | 0.75 |
| 4 | C2-C3-O4-H20 162°; C2-C3-C5-C6 -77°; C3-C5-C6-C7 77°; C11-C12-S13-N14 -118°; C12-S13-N14-H26 103° | 1.05 |
| 5 | C2-C3-O4-H20 81°; C2-C3-C5-C6 -175°; C3-C5-C6-C7 -82°; C11-C12-S13-N14 7°; C12-S13-N14-H26 -116°; hydrogen bond O4-H···O16 1.82 Å | 1.06 |

N#C[C@@](O)(NB(O)O)c1cccc([C@@H](Cl)CO)c1

| conformer | shape | relative energy (kcal/mol) |
| --- | --- | --- |
| 1 | C2-C3-O4-H19 63°; C2-C3-N5-B6 -177°; C3-N5-B6-O7 -168°; N5-B6-O7-H21 -176°; N5-B6-O8-H22 8°; hydrogen bond O8-H···O4 2.19 Å | 0.00 |
| 2 | C2-C3-O4-H19 -61°; C2-C3-N5-B6 -67°; C3-N5-B6-O7 169°; N5-B6-O7-H21 177°; N5-B6-O8-H22 -9°; hydrogen bond O8-H···O4 2.07 Å | 0.47 |
| 3 | C2-C3-O4-H19 77°; C2-C3-N5-B6 -33°; C3-N5-B6-O7 12°; N5-B6-O7-H21 10°; N5-B6-O8-H22 -176°; hydrogen bond O7-H···N1 2.26 Å | 1.28 |
| 4 | C2-C3-O4-H19 71°; C2-C3-N5-B6 169°; C3-N5-B6-O7 -179°; N5-B6-O7-H21 -178°; N5-B6-O8-H22 -175° | 5.93 |
| 5 | C2-C3-O4-H19 -67°; C2-C3-N5-B6 67°; C3-N5-B6-O7 -176°; N5-B6-O7-H21 178°; N5-B6-O8-H22 178° | 6.43 |

N#C[C@@](O)(NB(O)O)c1cccc([C@H](Cl)CO)c1

| conformer | shape | relative energy (kcal/mol) |
| --- | --- | --- |
| 1 | C2-C3-O4-H19 65°; C2-C3-N5-B6 -177°; C3-N5-B6-O7 10°; N5-B6-O7-H21 7°; N5-B6-O8-H22 -176°; hydrogen bond O7-H···O4 2.24 Å | 0.00 |
| 2 | C2-C3-O4-H19 64°; C2-C3-N5-B6 -175°; C3-N5-B6-O7 11°; N5-B6-O7-H21 5°; N5-B6-O8-H22 -176°; hydrogen bond O7-H···O4 2.21 Å | 0.00 |
| 3 | C2-C3-O4-H19 64°; C2-C3-N5-B6 -65°; C3-N5-B6-O7 -3°; N5-B6-O7-H21 170°; N5-B6-O8-H22 174°; hydrogen bond O4-H···O7 2.11 Å | 1.70 |
| 4 | C2-C3-O4-H19 -53°; C2-C3-N5-B6 -54°; C3-N5-B6-O7 -174°; N5-B6-O7-H21 0°; N5-B6-O8-H22 177° | 1.99 |
| 5 | C2-C3-O4-H19 62°; C2-C3-N5-B6 49°; C3-N5-B6-O7 -9°; N5-B6-O7-H21 -173°; N5-B6-O8-H22 -178° | 5.20 |